## Computed reaction energies (isolated molecules, 298.15 K, machine-learned potential, ±2 kJ/mol)

reaction: type; heat of reaction (kJ/mol)
OCCOCC1CC1 + C -> CC1CC1 + COCCO: exchange of groups with methane; 23.7
OCCOCC1CC1 -> O=CCOCC1CC1 + [H][H]: loss of hydrogen from the alcohol; 85.6
OCCOCC1CC1 + C -> CCO + COCC1CC1: exchange of groups with methane; 28.8
OCCOCC1CC1 + [H][H] -> CC(C)COCCO: opening of the three-membered ring with hydrogen; -159.7
C#CCCCCCl + C -> C#CC + CCCCCl: exchange of groups with methane; 11.0
C#CCCCCCl + ClCl -> C#CCCC(Cl)CCl + Cl: chlorination of a saturated carbon; -127.5
C#CCCCCCl + C -> C#CCCCC + CCl: exchange of groups with methane; 21.3
C#CCCCCCl + O -> C#CCCCCO + Cl: exchange of chlorine for hydroxyl; 27.7
C=CC([SiH3])N=C=O + O -> O=C=NC([SiH3])CCO: addition of water to the C=C bond; -38.4
C=CC([SiH3])N=C=O + Br -> CC(Br)C([SiH3])N=C=O: addition of hydrogen bromide to the C=C bond; -79.8
C=CC([SiH3])N=C=O + C -> C=C + CC([SiH3])N=C=O: exchange of groups with methane; 20.6
C=CC([SiH3])N=C=O + C=CC=C -> O=C=NC([SiH3])C1CC=CCC1: Diels-Alder reaction with 1,3-butadiene; -166.0
[N-]=[N+]=CCC(O)CO + ClCl -> [N-]=[N+]=CC(Cl)C(O)CO + Cl: chlorination of a saturated carbon; -128.7
[N-]=[N+]=CCC(O)CO + C -> CC(O)CO + CC=[N+]=[N-]: exchange of groups with methane; 14.6
[N-]=[N+]=CCC(O)CO -> [N-]=[N+]=CCC(=O)CO + [H][H]: loss of hydrogen from the alcohol; 67.3
[N-]=[N+]=CCC(O)CO + ClCl -> [N-]=[N+]=CCC(O)C(O)Cl + Cl: chlorination of a saturated carbon; -142.7
OCC=COO + C=CC=C -> OCC1CC=CCC1OO: Diels-Alder reaction with 1,3-butadiene; -180.6
OCC=COO + C -> C=COO + CCO: exchange of groups with methane; 14.6
OCC=COO + Cl -> OCC(Cl)COO: addition of hydrogen chloride to the C=C bond; -61.6
OCC=COO + Br -> OCCC(Br)OO: addition of hydrogen bromide to the C=C bond; -84.3
COOC=CCCN + C=CC=C -> COOC1CC=CCC1CCN: Diels-Alder reaction with 1,3-butadiene; -164.4
COOC=CCCN + C -> C=COOC + CCCN: exchange of groups with methane; 18.2
COOC=CCCN + O -> COOC(O)CCCN: addition of water to the C=C bond; -69.4
COOC=CCCN + O -> COOCC(O)CCN: addition of water to the C=C bond; -44.0
CC(=O)NC=CCO + ClCl -> O=C(CCl)NC=CCO + Cl: chlorination of a saturated carbon; -106.2
CC(=O)NC=CCO + [H][H] -> CC(=O)NCCCO: hydrogenation of the C=C bond; -107.9
CC(=O)NC=CCO + C=CC=C -> CC(=O)NC1CC=CCC1CO: Diels-Alder reaction with 1,3-butadiene; -175.3
CC(=O)NC=CCO + C -> C=CNC(C)=O + CCO: exchange of groups with methane; 22.4
COCC(=O)CC1CC1 + C -> CC1CC1 + COCC(C)=O: exchange of groups with methane; 8.5
COCC(=O)CC1CC1 + CN -> CN=C(COC)CC1CC1 + O: imine formation with methylamine; -4.5
COCC(=O)CC1CC1 + [H][H] -> COCC(=O)CC(C)C: opening of the three-membered ring with hydrogen; -161.1
COCC(=O)CC1CC1 + C#N -> COCC(O)(C#N)CC1CC1: addition of hydrogen cyanide to the carbonyl group; -59.8